Calculated forces (±0.009 eV/Å), one bond to hydrogen stretched or pressed. Atoms in the order of the SMILES, hydrogens last

| molecule | bond | relaxed length (Å) | length (Å) | force on H, away from its neighbour (eV/Å) | energy above the relaxed shape (eV) |
| --- | --- | --- | --- | --- | --- |
| O=CC[SiH2]Br | C2–H6 | 1.104 | 1.016 | 3.432 | 0.138 |
| C=C[C@H]1CC[C@H](c2ccc(C#N)cc2)CC1 | C4–H22 | 1.094 | 1.204 | -2.524 | 0.153 |
| CC(=O)[C@@H](C=O)CCC(=O)O | C7–H17 | 1.089 | 0.958 | 6.407 | 0.368 |